**Isomers, calculated (gas phase, 298.15 K)**

C3H4ClNO2 (±1.4 kJ/mol):

isomer: enthalpy above the lowest of these (kJ/mol)
O=[N+]([O-])C/C=C\Cl: 278
O=C(O)N1C[C@@H]1Cl: 19
C=NOC(=O)CCl: 135
O/N=C/[C@@]1(Cl)CO1: 248
N#CC(O)(O)CCl: 0
O=NO/C=C\CCl: 273
O=C(O)[C@@H]1N[C@H]1Cl: 14
O=[N+]([O-])[C@@H]1C[C@H]1Cl: 306

C6H4F3NO2 (±0.9 kJ/mol):

N#CC(=O)/C=C\[C@@H](O)C(F)(F)F: 13
N#CC(=O)/C=C/[C@@H](O)C(F)(F)F: 0

C15H17N5O2 (±1.3 kJ/mol):

O=C(Nc1cccnc1)N[C@@H](O)C[C@H]1Cc2cncnc2C1: 0
O=C(Nc1cccnc1)N[C@@H](O)C[C@@H]1Cc2cncnc2C1: 0

C10H11NO3 (±3 kJ/mol):

CC(=O)Cc1cccnc1CC(=O)O: 0
COC(=O)c1cccnc1CC(C)=O: 43
CC(=O)c1cccc(OCC(N)=O)c1: 32

C8H13NO2 (±0.9 kJ/mol):

C=C(/C=C/COC)NC(C)=O: 0
C=C(/C=C\COC)NC(C)=O: 0

C11H19N3O3S (±3 kJ/mol):

O=C([C@@H]1CCNCCO1)[C@]12COCN[C@H]1NCS2: 92
COC(=O)[C@@]1(C(=O)N[C@H]2C[C@@H]2SC)CCNCN1: 0
CC(=O)N[C@@H]1CC[C@@H]2S[C@H](N[C@H]3CN3)OC[C@H]2O1: 54
O=C(O[C@@H]1CNC[C@H]2NSC[C@@H]21)[C@@H]1NCCCO1: 22
NC(=O)N1C[C@@H](C[C@@H]2CCC[C@@H]2[N+](=O)[O-])C[C@@H]1S: 88
CC(=O)[C@@H]1CCN[C@@H]1/C=N\[C@H]1CC[C@@H]1S(N)(=O)=O: 75

C16H17NOS (±1.2 kJ/mol):

O=C(N[C@@]12CCC[C@@H]1CC2)c1csc2ccccc12: 0
O=C(N[C@@]12CCC[C@H]1CC2)c1csc2ccccc12: 99

C10H9ClF3N (±1 kJ/mol):

C/N=C(/Cc1ccc(Cl)cc1)C(F)(F)F: 5
C/N=C(\Cc1ccc(Cl)cc1)C(F)(F)F: 0